Calculated deprotonation enthalpies of COC(CCC#N)OC (isolated molecules, 298.15 K, ±0.5 kcal/mol)

ion formed,atom,deprotonation enthalpy (kcal/mol)
COC(C[CH-]C#N)OC,C,371.5